**Bond dissociation enthalpy by substituent (calculated, gas phase, 298.15 K, from a machine-learned potential, ±0.02 eV)**

substituent: molecule, product, bond dissociation enthalpy (eV)
methyl: CCS(=O)(=O)NC, CCS(=O)(=O)[N]C + [H], 4.304
vinyl: C=CCS(=O)(=O)NC, C=CCS(=O)(=O)[N]C + [H], 4.356
formyl: CNS(=O)(=O)CC=O, C[N]S(=O)(=O)CC=O + [H], 4.388
hydroxy: CNS(=O)(=O)CO, C[N]S(=O)(=O)CO + [H], 4.402
methoxy: CNS(=O)(=O)COC, C[N]S(=O)(=O)COC + [H], 4.403
carbamoyl: CNS(=O)(=O)CC(N)=O, C[N]S(=O)(=O)CC(N)=O + [H], 4.411
acetamido: CNS(=O)(=O)CNC(C)=O, C[N]S(=O)(=O)CNC(C)=O + [H], 4.464
methoxycarbonyl: CNS(=O)(=O)CC(=O)OC, C[N]S(=O)(=O)CC(=O)OC + [H], 4.492

methoxymethyl: CCCC(N)COC, CCCC([NH])COC + [H], 4.344
allyl: C=CCC(N)CCC, C=CCC([NH])CCC + [H], 4.359
fluoromethyl: CCCC(N)CF, CCCC([NH])CF + [H], 4.382
4-fluorophenyl: CCCC(N)c1ccc(F)cc1, CCCC([NH])c1ccc(F)cc1 + [H], 4.387
chloromethyl: CCCC(N)CCl, CCCC([NH])CCl + [H], 4.387
4-chlorophenyl: CCCC(N)c1ccc(Cl)cc1, CCCC([NH])c1ccc(Cl)cc1 + [H], 4.391
hydroxy: CCCC(N)O, CCCC([NH])O + [H], 4.411
cyano: CCCC(N)C#N, CCCC([NH])C#N + [H], 4.450

dihydroxyboryl: O=P(O)(O)OCB(O)O, O=[P](O)OCB(O)O + [OH], 5.317
amino: NCOP(=O)(O)O, NCO[P](=O)O + [OH], 5.329
vinyl: C=CCOP(=O)(O)O, C=CCO[P](=O)O + [OH], 5.359
trifluoromethyl: O=P(O)(O)OCC(F)(F)F, O=[P](O)OCC(F)(F)F + [OH], 5.360
dimethylphosphino: CP(C)COP(=O)(O)O, CP(C)CO[P](=O)O + [OH], 5.362
methoxycarbonyl: COC(=O)COP(=O)(O)O, COC(=O)CO[P](=O)O + [OH], 5.453
carboxy: O=C(O)COP(=O)(O)O, O=C(O)CO[P](=O)O + [OH], 5.455
2-oxopropyl: CC(=O)CCOP(=O)(O)O, CC(=O)CCO[P](=O)O + [OH], 5.456